Isomers of C9H11NO3 (calculated, isolated molecules, 298.15 K, machine-learned potential, ±1 kJ/mol)

isomer: relative enthalpy (kJ/mol)
- C#CC[C@H]1COC(=O)[C@@H]1NC(C)=O: 0
- C#CC[C@H]1COC(=O)[C@H]1NC(C)=O: 0